Enthalpies of homolysis of COC(=O)C1CCC1=O, computed (gas phase, 298.15 K, machine-learned potential, ±0.5 kcal/mol)

bond: radicals formed | enthalpy of homolysis (kcal/mol)
C-C: CO[C]=O + O=C1[CH]CC1 | 86.2
C-O: [CH3] + [O]C(=O)C1CCC1=O | 89.0
C-H: COC(=O)[C]1CCC1=O + [H] | 91.9
C-H: COC(=O)C1C[CH]C1=O + [H] | 93.3
C-H: [CH2]OC(=O)C1CCC1=O + [H] | 99.8
C-O: C[O] + O=[C]C1CCC1=O | 100.7
C-H: COC(=O)C1[CH]CC1=O + [H] | 102.3